A distorted molecule: calculated forces (kJ/mol/Å, ±0.9) and positions (Å); atoms in the order of the SMILES, hydrogens last

**N[C@@H](C=O)C(=O)NCc1ccc(Cl)cc1**

Energy above the relaxed shape: 817.6 kJ/mol

Forces:
N1 -395.2 -129.6 24.8
C2 -411.3 43.0 -99.9
C3 -130.4 119.4 1125.7
O4 324.6 -60.4 -965.1
C5 316.0 -1045.6 31.8
O6 -1.6 90.7 118.0
N7 -419.0 857.1 -166.2
C8 674.2 -40.0 -189.0
C9 -83.1 561.9 -689.0
C10 -400.7 -382.0 735.7
C11 597.7 1588.4 -2056.6
C12 -3.1 -481.7 664.4
Cl13 -79.1 58.6 -18.7
C14 1018.3 -1103.6 251.3
C15 206.7 -32.6 36.6
H16 400.9 131.9 81.5
H17 39.4 0.5 -8.1
H18 83.7 109.3 -22.3
H19 35.8 -66.1 -98.2
H20 18.9 -63.1 20.5
H21 -122.5 51.1 -8.7
H22 -179.6 -45.6 118.9
H23 30.0 8.8 3.5
H24 -492.0 -1302.0 1504.3
H25 -985.5 1255.4 -527.3
H26 -43.5 -124.0 132.2

Positions:
N1 0.379 -1.840 -2.618
C2 1.154 -2.301 -1.401
C3 2.431 -2.823 -1.904
O4 2.762 -2.802 -2.963
C5 1.279 -1.062 -0.340
O6 1.810 -1.415 0.700
N7 0.892 -0.020 -0.804
C8 0.795 1.179 0.102
C9 -0.309 1.417 0.988
C10 -0.551 0.606 1.928
C11 -1.765 0.787 2.795
C12 -2.612 1.872 2.173
Cl13 -4.056 1.969 3.145
C14 -2.315 2.777 1.263
C15 -1.178 2.507 0.534
H16 -0.741 -2.234 -2.699
H17 0.776 -2.252 -3.450
H18 0.588 -3.141 -0.881
H19 3.052 -2.979 -0.959
H20 0.461 0.036 -1.725
H21 1.739 0.934 0.703
H22 1.291 1.979 -0.573
H23 0.072 -0.254 2.126
H24 -1.931 0.250 3.387
H25 -2.770 3.414 0.950
H26 -0.858 3.197 -0.322